Proton affinities (calculated, gas phase, 298.15 K, ±2 kJ/mol)

CC(C)C(C)(N)O:

ion formed: atom | proton affinity (kJ/mol)
CC(C)C(C)([NH3+])O: N | 922

C#CCC(N)O:

C#CCC([NH3+])O: N | 897

CC(=O)OCOc1cccc(C=O)c1:

CC(=O)OCOc1cccc(C=[OH+])c1: O | 857
CC(=[OH+])OCOc1cccc(C=O)c1: O | 826
CC(=O)OC[OH+]c1cccc(C=O)c1: O | 797
CC(=O)[OH+]COc1cccc(C=O)c1: O | 753

CC(=O)Nc1ccccc1C(=O)Cc1ccc(C(C)C)cn1:

CC(=O)Nc1ccccc1C(=O)Cc1ccc(C(C)C)c[nH+]1: N | 995

O=C1OCCC1c1ccncc1:

O=C1OCCC1c1cc[nH+]cc1: N | 942
[OH+]=C1OCCC1c1ccncc1: O | 832
O=C1[OH+]CCC1c1ccncc1: O | 752

O=CN(CF)Cc1ccccc1:

[OH+]=CN(CF)Cc1ccccc1: O | 860

O=[N+]([O-])c1ccc(-c2ccnc([SiH3])n2)cc1:

O=[N+]([O-])c1ccc(-c2cc[nH+]c([SiH3])n2)cc1: N | 913
O=[N+]([O-])c1ccc(-c2ccnc([SiH3])[nH+]2)cc1: N | 904

O=C(Nc1cccnc1)Nc1cnc(O)c(OC(F)(F)F)n1:

O=C(Nc1ccc[nH+]c1)Nc1cnc(O)c(OC(F)(F)F)n1: N | 970
Oc1ncc(NC(=[OH+])Nc2cccnc2)nc1OC(F)(F)F: O | 903
O=C(Nc1cccnc1)Nc1c[nH+]c(O)c(OC(F)(F)F)n1: N | 876
O=C(Nc1cccnc1)Nc1cnc(O)c(OC(F)(F)F)[nH+]1: N | 872
O=C(Nc1cccnc1)Nc1cnc([OH2+])c(OC(F)(F)F)n1: O | 718